## Calculated bond dissociation enthalpies (gas phase, 298.15 K, some bonds left out, ±0.5 kcal/mol)

### O=C(O)CN1CCN=N1

bond: radicals formed; bond dissociation enthalpy (kcal/mol)
- C-O: O=[C]CN1CCN=N1 + [OH]; 108.4
- C-C: O=[C]O + [CH2]N1CCN=N1; 83.6
- C-N: [CH2]C(=O)O + C1CN=N[N]1; 73.0
- C-H: O=C(O)[CH]N1CCN=N1 + [H]; 82.2
- C-H: O=C(O)CN1[CH]CN=N1 + [H]; 91.1
- C-H: O=C(O)CN1C[CH]N=N1 + [H]; 82.1

### O=[N+]([O-])c1ccc(C2CN=NN2)cc1

- C-C: O=[N+]([O-])c1cc[c]cc1 + [CH]1CN=NN1; 94.6
- C-H: O=[N+]([O-])c1[c]cc(C2CN=NN2)cc1 + [H]; 115.6
- C-H: O=[N+]([O-])c1c[c]c(C2CN=NN2)cc1 + [H]; 113.8
- C-H: O=[N+]([O-])c1ccc([C]2CN=NN2)cc1 + [H]; 78.5
- C-H: O=[N+]([O-])c1ccc(C2[CH]N=NN2)cc1 + [H]; 83.5
- N-H: O=[N+]([O-])c1ccc(C2CN=N[N]2)cc1 + [H]; 94.2
- C-N: O=[N+][O-] + [c]1ccc(C2CN=NN2)cc1; 73.2

### OB(O)N1CCN=N1

- B-O: [OH] + O[B]N1CCN=N1; 143.4
- B-N: O[B]O + C1CN=N[N]1; 111.5
- O-H: [O]B(O)N1CCN=N1 + [H]; 114.2
- C-H: OB(O)N1[CH]CN=N1 + [H]; 90.7
- C-H: OB(O)N1C[CH]N=N1 + [H]; 81.7

### [SiH3]C1CN=NN1

- C-Si: [SiH3] + [CH]1CN=NN1; 74.4
- Si-H: [SiH2]C1CN=NN1 + [H]; 92.5
- C-H: [SiH3][C]1CN=NN1 + [H]; 83.1
- C-H: [SiH3]C1[CH]N=NN1 + [H]; 81.7
- N-H: [SiH3]C1CN=N[N]1 + [H]; 90.0

### c1ccc(C2CN=NN2)cc1

- C-C: [c]1ccccc1 + [CH]1CN=NN1; 94.6
- C-H: [c]1ccc(C2CN=NN2)cc1 + [H]; 113.0
- C-H: [c]1cccc(C2CN=NN2)c1 + [H]; 112.7
- C-H: [c]1ccccc1C1CN=NN1 + [H]; 112.7
- C-H: c1ccc([C]2CN=NN2)cc1 + [H]; 80.7
- C-H: [CH]1N=NNC1c1ccccc1 + [H]; 83.1
- N-H: c1ccc(C2CN=N[N]2)cc1 + [H]; 93.9

### c1ccc(ON2CCN=N2)cc1

- C-O: [c]1ccccc1 + [O]N1CCN=N1; 70.3
- N-O: [O]c1ccccc1 + C1CN=N[N]1; 28.5
- C-H: [c]1ccc(ON2CCN=N2)cc1 + [H]; 113.6
- C-H: [c]1cccc(ON2CCN=N2)c1 + [H]; 112.6
- C-H: [c]1ccccc1ON1CCN=N1 + [H]; 114.0
- C-H: [CH]1CN=NN1Oc1ccccc1 + [H]; 95.9
- C-H: [CH]1CN(Oc2ccccc2)N=N1 + [H]; 85.4

### c1coc(C2CN=NN2)c1

- C-C: [c]1ccco1 + [CH]1CN=NN1; 102.7
- C-H: [c]1coc(C2CN=NN2)c1 + [H]; 120.0
- C-H: [c]1ccc(C2CN=NN2)o1 + [H]; 120.1
- C-H: c1coc([C]2CN=NN2)c1 + [H]; 80.4
- C-H: [CH]1N=NNC1c1ccco1 + [H]; 84.2
- N-H: c1coc(C2CN=N[N]2)c1 + [H]; 93.9
- C-H: [c]1ccoc1C1CN=NN1 + [H]; 120.1